**Enthalpies of homolysis (calculated, gas phase, 298.15 K, from a machine-learned potential, ±0.02 eV)**

Fc1cc(Cc2ccccc2)[nH]n1

bond: radicals formed, enthalpy of homolysis (eV)
C-F: [F] (fluorine atom) + [c]1cc(Cc2ccccc2)[nH]n1, 5.620
C-H: Fc1[c]c(Cc2ccccc2)[nH]n1 + [H] (hydrogen atom), 5.292
C-H: Fc1cc(Cc2cc[c]cc2)[nH]n1 + [H] (hydrogen atom), 4.906
C-H: Fc1cc(Cc2[c]cccc2)[nH]n1 + [H] (hydrogen atom), 4.896
C-H: Fc1cc(Cc2c[c]ccc2)[nH]n1 + [H] (hydrogen atom), 4.895
N-H: FC1=N[N]C(Cc2ccccc2)=C1 + [H] (hydrogen atom), 4.461
C-C: Fc1c[c][nH]n1 + [CH2]c1ccccc1 (benzyl radical), 4.307
C-C: [CH2]c1cc(F)n[nH]1 + [c]1ccccc1 (phenyl radical), 3.960
C-H: Fc1cc([CH]c2ccccc2)[nH]n1 + [H] (hydrogen atom), 3.583

CSc1cc(S)ccn1

C-H: CSc1cc(S)[c]cn1 + [H] (hydrogen atom), 4.960
C-H: CSc1[c]c(S)ccn1 + [H] (hydrogen atom), 4.929
C-H: CSc1cc(S)c[c]n1 + [H] (hydrogen atom), 4.669
C-H: [CH2]Sc1cc(S)ccn1 + [H] (hydrogen atom), 4.109
C-S: CSc1c[c]ccn1 + [SH] (sulfanyl radical), 3.813
C-S: C[S] + Sc1c[c]ncc1, 3.665
S-H: CSc1cc([S])ccn1 + [H] (hydrogen atom), 3.654
C-S: [CH3] (methyl radical) + [S]c1cc(S)ccn1, 3.224